Computed geometry (gas phase, Å, at the energy minimum):

38
C13H18F3N3Si
F -2.385 -2.713 -1.808
N 4.249 -1.911 -3.407
H -1.863 3.814 1.286
H 3.634 -2.062 -4.186
H -4.143 1.680 1.663
H -1.914 1.274 -0.338
C -1.626 -0.765 0.272
H 0.802 0.397 0.753
C 5.987 -1.897 -2.279
H -3.813 1.675 3.394
N 5.056 -1.350 -1.457
C -0.687 0.618 3.404
F -0.842 -2.016 -3.142
H 0.495 1.816 -0.250
C -1.597 -1.669 -2.092
H -2.685 -0.963 0.116
H 0.381 0.756 3.233
H -0.240 3.458 1.877
H 7.014 -2.036 -1.993
N 5.549 -2.255 -3.474
H -0.916 1.026 4.390
C 1.541 -0.546 -1.613
C -0.761 -1.270 -0.907
H -3.784 0.165 2.488
C -1.317 0.735 0.408
H -0.886 -0.454 3.441
H -0.191 -2.155 -0.630
C 0.149 0.810 -0.021
H -1.544 3.766 3.019
H -0.219 0.450 -2.102
C -3.529 1.224 2.441
Si -1.711 1.473 2.094
H -1.328 -1.301 1.175
C 0.200 -0.104 -1.259
C 3.962 -1.373 -2.204
F -2.400 -0.673 -2.501
C -1.302 3.295 2.065
C 2.664 -0.920 -1.857
SMILES: C[Si](C)(C)[C@H]1C[C@@H](C#Cc2ncn[nH]2)[C@H](C(F)(F)F)C1